## Vibrations (calculated, isolated molecules, harmonic)

### NCCOC(=O)[C@H]1CCNCO1, C7H14N2O3

Harmonic vibrations (cm^-1): 20, 50, 62, 85, 160, 167, 250, 259, 270, 290, 331, 354, 413, 483, 494, 542, 608, 703, 772, 814, 821, 862, 878, 902, 916, 946, 977, 1014, 1025, 1039, 1068, 1097, 1113, 1149, 1165, 1192, 1223, 1238, 1277, 1281, 1311, 1329, 1356, 1373, 1384, 1387, 1397, 1401, 1417, 1426, 1479, 1490, 1495, 1506, 1509, 1510, 1670, 1788, 3002, 3011, 3036, 3043, 3052, 3056, 3098, 3101, 3108, 3112, 3143, 3501, 3525, 3585
Zero-point energy: 141.4 kcal/mol
Entropy at 298.15 K (vibrations below 60 cm^-1 counted as 60): 458.3 J/(mol K)
Rotational constants (GHz): 1.686, 0.502, 0.431

### CC(=O)NCC(=O)O/N=C/c1ccc(C)cc1, C12H14N2O3

Harmonic vibrations (cm^-1): 19, 29, 31, 36, 40, 54, 65, 109, 111, 166, 191, 205, 240, 256, 290, 324, 377, 382, 415, 464, 472, 520, 524, 551, 600, 641, 642, 651, 665, 724, 789, 831, 850, 856, 909, 962, 984, 989, 997, 1005, 1012, 1016, 1019, 1039, 1062, 1064, 1133, 1175, 1200, 1216, 1241, 1244, 1246, 1269, 1327, 1343, 1379, 1397, 1417, 1419, 1441, 1480, 1482, 1495, 1496, 1500, 1551, 1556, 1614, 1663, 1673, 1740, 1822, 3041, 3060, 3069, 3100, 3109, 3131, 3133, 3147, 3148, 3174, 3179, 3190, 3205, 3638
Zero-point energy: 154.4 kcal/mol
Entropy at 298.15 K (vibrations below 60 cm^-1 counted as 60): 576.2 J/(mol K)
Rotational constants (GHz): 0.952, 0.164, 0.140

### C=COCC[C@]1(C=O)CC[C@](CSc2ncns2)(SC)S1, C13H18N2O2S4

Harmonic vibrations (cm^-1): 15, 22, 29, 35, 46, 53, 75, 89, 93, 126, 143, 150, 174, 186, 197, 208, 220, 237, 241, 261, 281, 307, 330, 338, 350, 369, 402, 460, 465, 478, 525, 536, 576, 600, 619, 631, 680, 704, 715, 724, 743, 756, 768, 807, 834, 838, 870, 876, 923, 925, 947, 970, 978, 984, 990, 995, 1017, 1041, 1043, 1054, 1062, 1094, 1123, 1173, 1197, 1199, 1220, 1243, 1248, 1262, 1275, 1289, 1302, 1324, 1349, 1351, 1354, 1369, 1378, 1380, 1414, 1420, 1451, 1455, 1472, 1479, 1480, 1491, 1499, 1503, 1525, 1681, 1774, 2945, 3018, 3040, 3041, 3054, 3057, 3065, 3072, 3096, 3108, 3119, 3130, 3136, 3144, 3182, 3213, 3230, 3276
Zero-point energy: 188.4 kcal/mol
Entropy at 298.15 K (vibrations below 60 cm^-1 counted as 60): 670.6 J/(mol K)
Rotational constants (GHz): 0.339, 0.130, 0.104

### C=COCC[C@]1(C=O)CC[C@@](CSc2ncns2)(SC)S1, C13H18N2O2S4

Harmonic vibrations (cm^-1): 6, 27, 28, 37, 49, 54, 77, 90, 97, 124, 143, 153, 178, 192, 203, 208, 221, 236, 245, 263, 301, 305, 322, 324, 332, 375, 402, 445, 465, 484, 498, 536, 583, 592, 619, 631, 679, 710, 720, 728, 740, 768, 785, 820, 835, 839, 868, 875, 914, 924, 930, 968, 976, 984, 990, 1001, 1006, 1032, 1046, 1059, 1068, 1090, 1114, 1171, 1195, 1197, 1233, 1244, 1251, 1267, 1277, 1296, 1302, 1327, 1352, 1353, 1356, 1373, 1379, 1380, 1413, 1420, 1451, 1451, 1472, 1479, 1480, 1490, 1497, 1504, 1525, 1681, 1774, 2947, 3018, 3039, 3040, 3054, 3064, 3068, 3073, 3093, 3106, 3124, 3130, 3139, 3143, 3182, 3213, 3229, 3276
Zero-point energy: 188.5 kcal/mol
Entropy at 298.15 K (vibrations below 60 cm^-1 counted as 60): 669.5 J/(mol K)
Rotational constants (GHz): 0.273, 0.155, 0.114

### CC[C@]1([C@@H](O)Sc2ncnc(C(N)=O)n2)CCNO1, C10H15N5O3S

Harmonic vibrations (cm^-1): 33, 36, 55, 59, 91, 96, 122, 134, 147, 164, 199, 218, 227, 253, 305, 321, 331, 356, 367, 378, 404, 411, 459, 466, 532, 548, 574, 618, 639, 650, 651, 657, 742, 756, 770, 783, 799, 853, 876, 885, 898, 947, 963, 980, 1004, 1012, 1030, 1032, 1055, 1103, 1106, 1120, 1145, 1163, 1179, 1220, 1246, 1250, 1266, 1278, 1296, 1313, 1320, 1328, 1347, 1367, 1390, 1404, 1416, 1441, 1464, 1482, 1484, 1493, 1501, 1515, 1520, 1555, 1596, 1618, 1788, 3036, 3047, 3069, 3069, 3079, 3082, 3116, 3121, 3136, 3142, 3195, 3442, 3596, 3678, 3740
Zero-point energy: 168.9 kcal/mol
Entropy at 298.15 K (vibrations below 60 cm^-1 counted as 60): 578.4 J/(mol K)
Rotational constants (GHz): 0.696, 0.190, 0.162